Distorted molecules: calculated positions (Å) and forces (eV/Å, ±0.009); atoms in the order of the SMILES, hydrogens last

## CN(/C=C/CC(=O)O)CC(N)=O

Energy above the relaxed shape: 1.47 eV

atom x y z Fx Fy Fz
C1 -0.92 -0.86 2.01 2.58 0.17 1.70
N2 -1.27 -0.86 0.67 -0.36 -4.74 -0.08
C3 -1.06 0.22 -0.08 -1.26 -3.24 -2.84
C4 -0.50 1.29 0.29 2.53 6.23 -0.05
C5 -0.18 2.41 -0.69 -1.52 0.85 0.05
C6 1.30 2.45 -1.10 -3.38 0.56 -0.68
O7 1.99 1.50 -1.03 2.15 -1.68 0.31
O8 1.60 3.58 -1.74 -3.09 0.79 1.50
C9 -0.90 -2.18 0.06 -4.49 0.00 -1.58
C10 0.51 -2.62 -0.18 -1.67 -1.24 0.34
N11 1.37 -1.60 -0.27 1.81 -2.70 -0.12
O12 0.67 -3.85 -0.29 0.94 2.17 0.04
H13 0.19 -0.77 2.19 -0.53 0.31 -0.33
H14 -1.36 -0.05 2.50 -0.72 1.34 0.90
H15 -1.13 -1.74 2.58 -0.79 -0.64 -0.35
H16 -1.32 0.02 -1.13 0.13 0.48 0.35
H17 -0.17 1.55 1.27 0.10 -0.56 0.90
H18 -0.45 3.44 -0.29 0.26 -1.11 -0.29
H19 -0.88 2.27 -1.58 1.38 0.27 0.70
H20 2.42 3.48 -2.10 3.61 -0.32 -1.49
H21 -1.47 -2.20 -0.96 1.32 0.00 1.41
H22 -1.46 -3.01 0.60 0.98 1.07 -0.22
H23 1.14 -0.65 -0.35 -0.38 1.36 -0.04
H24 2.29 -1.94 -0.45 0.39 0.64 -0.14

## C/C(=C/c1ccc(F)cc1)S(C)(=O)=O

Energy above the relaxed shape: 5.09 eV

atom x y z Fx Fy Fz
C1 2.15 -1.65 1.98 -8.26 8.81 4.01
C2 1.02 -1.08 1.07 1.84 0.60 -0.39
C3 1.30 0.03 0.31 -3.05 -5.03 1.11
C4 0.51 0.55 -0.74 1.52 7.73 2.59
C5 -0.25 -0.03 -1.64 -2.75 -5.64 -3.48
C6 -1.02 0.56 -2.59 -0.76 3.66 -1.25
C7 -0.92 2.09 -2.56 -3.92 -7.24 -4.92
F8 -1.66 2.64 -3.56 0.22 0.63 0.51
C9 -0.20 2.76 -1.76 4.00 -0.30 6.37
C10 0.56 2.08 -0.65 -5.55 -5.76 -7.95
S11 -0.60 -1.82 1.20 0.13 0.25 0.47
C12 -1.72 -0.41 1.41 -2.37 -3.65 -2.48
O13 -0.54 -2.41 2.50 -0.41 -0.63 0.02
O14 -0.93 -2.61 0.03 0.10 0.72 0.82
H15 1.66 -1.45 3.23 1.59 -0.57 -3.54
H16 2.96 -1.08 1.94 3.66 2.40 -0.50
H17 2.28 -2.55 1.99 1.37 -9.95 -0.42
H18 2.24 0.34 0.37 3.85 1.66 0.45
H19 -0.38 -1.17 -1.80 0.90 1.72 1.21
H20 -1.67 -0.06 -3.38 1.60 1.85 1.91
H21 -0.33 3.77 -1.68 0.09 2.82 -0.21
H22 1.15 2.49 -0.03 3.46 2.90 3.85
H23 -2.77 -0.93 1.62 2.18 1.25 -0.90
H24 -1.64 0.20 0.52 -0.58 0.15 -0.05
H25 -1.46 0.07 2.25 1.13 1.63 2.76